Dissociation curves (computed, gas phase, molecules kept rigid in the shapes that they have in contact, zero with the same shapes far apart, from a machine-learned potential, ±0.4 kJ/mol):

c1cnc[nH]1 and urea (NC(N)=O), H···O:

distance (Å)  energy (kJ/mol)
1.48          -17.1
1.68          -37.9
1.88          -42.4
2.08          -40.0
2.28          -35.0
2.58          -27.0
2.88          -20.2
3.38          -12.6
3.88          -8.1
4.88          -4.0
5.88          -2.3
7.88          -1.0

C=C[C@@H]1CCN1 and dimethyl ether (COC), H···O:

distance (Å)  energy (kJ/mol)
1.75          -6.8
1.95          -16.4
2.15          -18.4
2.35          -17.3
2.55          -15.1
2.85          -11.6
3.15          -8.6
3.65          -5.2
4.15          -3.2
5.15          -1.4
6.15          -0.7
8.15          -0.3

COC(=O)CN and chlorobenzene (Clc1ccccc1), C···C:

distance (Å)  energy (kJ/mol)
2.76          -11.6
2.96          -22.4
3.16          -24.8
3.36          -23.4
3.56          -20.6
3.86          -15.9
4.16          -11.8
4.66          -7.1
5.16          -4.4
6.16          -1.9
7.16          -0.9
9.16          -0.3

[SiH4] and hydrazine (NN), Si···N:

distance (Å)  energy (kJ/mol)
2.65          -5.9
2.85          -11.8
3.05          -13.2
3.25          -12.4
3.45          -10.7
3.75          -8.0
4.05          -5.7
4.55          -3.2
5.05          -1.8
6.05          -0.6
7.05          -0.3
9.05          -0.1

CCC(=O)C=O and chlorobenzene (Clc1ccccc1), C···Cl:

distance (Å)  energy (kJ/mol)
3.25          -8.8
3.45          -18.5
3.65          -20.8
3.85          -19.6
4.05          -17.1
4.35          -13.1
4.65          -9.8
5.15          -5.9
5.65          -3.6
6.65          -1.6
7.65          -0.8
9.65          -0.3

tetramethylammonium (C[N+](C)(C)C) and trimethylamine (CN(C)C), C···N:

distance (Å)  energy (kJ/mol)
3.05          -39.1
3.25          -49.2
3.45          -51.6
3.65          -50.1
3.85          -46.6
4.15          -40.2
4.45          -33.8
4.95          -25.1
5.45          -18.8
6.45          -11.2
7.45          -7.1
9.45          -3.6